# Calculated tautomeric equilibria (gas phase, 298.15 K, ±0.5 kcal/mol)

| tautomer A | tautomer B | ΔH (A to B) (kcal/mol) | ΔG (A to B) (kcal/mol) | B at equilibrium (%) |
| --- | --- | --- | --- | --- |
| COS(=O)(=O)c1cccc(O)c1 | COS(=O)(=O)C1=CC=CC(=O)C1 | 18.5 | 17.3 | <1 |
| CSCC(C(C)=O)C(=O)NCN | C=C(O)C(CSC)C(O)=NCN | 20.4 | 22.1 | <1 |
| CSCC(C(C)=O)C(=O)NCN | CSCC(C(C)=O)C(O)=NCN | 12.5 | 13.0 | <1 |
| CSCC(C(C)=O)C(=O)NCN | CSCC(C(O)=NCN)=C(C)O | 10.4 | 11.8 | <1 |
| CSCC(C(C)=O)C(=O)NCN | C=C(O)C(CSC)=C(O)NCN | 29.1 | 30.1 | <1 |